Conformers of C[C@H]1C[C@@H](S)CCC1=O (computed, isolated molecules, atoms numbered as in the SMILES, hydrogens last, from a machine-learned potential, ±0.4 kJ/mol)

conformer: shape, relative energy (kJ/mol)
1: C3-C4-S5-H17 61°, 0.0
2: C3-C4-S5-H17 -179°, 1.1
3: C3-C4-S5-H17 -173°, 14.5
4: C3-C4-S5-H17 60°, 17.1